## Proton affinities of CC(=O)c1ccnc(C2CC2)c1 (calculated, gas phase, 298.15 K, machine-learned potential, ±0.02 eV)

ion formed                 atom  proton affinity (eV)
CC(=O)c1cc[nH+]c(C2CC2)c1  N     9.708
CC(=[OH+])c1ccnc(C2CC2)c1  O     8.620